## Conformers, calculated (isolated molecules, atoms numbered as in the SMILES, hydrogens last, from a machine-learned potential, ±0.004 eV)

### C=C(/C=C\C(F)(F)F)C(C)C

{"conformer": "1", "shape": "C1-C2-C3-C4 -56°; C3-C4-C5-F6 -39°; C1-C2-C9-C10 117°", "energy_above_the_lowest_ev": 0.000}
{"conformer": "2", "shape": "C1-C2-C3-C4 56°; C3-C4-C5-F6 157°; C1-C2-C9-C10 -120°", "energy_above_the_lowest_ev": 0.009}
{"conformer": "3", "shape": "C1-C2-C3-C4 64°; C3-C4-C5-F6 159°; C1-C2-C9-C10 115°", "energy_above_the_lowest_ev": 0.037}
{"conformer": "4", "shape": "C1-C2-C3-C4 153°; C3-C4-C5-F6 -47°; C1-C2-C9-C10 109°", "energy_above_the_lowest_ev": 0.047}

### C=C(/C=C/C(F)(F)F)C1CC1

{"conformer": "1", "shape": "C1-C2-C3-C4 177°; C3-C4-C5-F6 0°; C1-C2-C9-C10 -99°", "energy_above_the_lowest_ev": 0.000}
{"conformer": "2", "shape": "C1-C2-C3-C4 -40°; C3-C4-C5-F6 -2°; C1-C2-C9-C10 -22°", "energy_above_the_lowest_ev": 0.125}
{"conformer": "3", "shape": "C1-C2-C3-C4 35°; C3-C4-C5-F6 118°; C1-C2-C9-C10 -98°", "energy_above_the_lowest_ev": 0.141}

### C=C(/C=C\C(F)(F)F)C1CC1

{"conformer": "1", "shape": "C1-C2-C3-C4 53°; C3-C4-C5-F6 158°; C1-C2-C9-C10 24°", "energy_above_the_lowest_ev": 0.000}
{"conformer": "2", "shape": "C1-C2-C3-C4 -54°; C3-C4-C5-F6 -158°; C1-C2-C9-C10 25°", "energy_above_the_lowest_ev": 0.003}

### C=C(/C=C\C(F)(F)F)CCO

{"conformer": "1", "shape": "C1-C2-C3-C4 -54°; C3-C4-C5-F6 -40°; C1-C2-C9-C10 106°; C2-C9-C10-O11 -65°; C9-C10-O11-H20 63°", "energy_above_the_lowest_ev": 0.000}
{"conformer": "2", "shape": "C1-C2-C3-C4 164°; C3-C4-C5-F6 69°; C1-C2-C9-C10 97°; C2-C9-C10-O11 -66°; C9-C10-O11-H20 57°", "energy_above_the_lowest_ev": 0.051}
{"conformer": "3", "shape": "C1-C2-C3-C4 54°; C3-C4-C5-F6 40°; C1-C2-C9-C10 99°; C2-C9-C10-O11 -63°; C9-C10-O11-H20 50°", "energy_above_the_lowest_ev": 0.061}
{"conformer": "4", "shape": "C1-C2-C3-C4 -57°; C3-C4-C5-F6 -158°; C1-C2-C9-C10 110°; C2-C9-C10-O11 175°; C9-C10-O11-H20 177°", "energy_above_the_lowest_ev": 0.077}
{"conformer": "5", "shape": "C1-C2-C3-C4 -56°; C3-C4-C5-F6 -38°; C1-C2-C9-C10 112°; C2-C9-C10-O11 175°; C9-C10-O11-H20 67°", "energy_above_the_lowest_ev": 0.089}

### C=C(/C=C/C(F)(F)F)CF

{"conformer": "1", "shape": "C1-C2-C3-C4 -180°; C3-C4-C5-F6 0°; C1-C2-C9-F10 0°", "energy_above_the_lowest_ev": 0.000}
{"conformer": "2", "shape": "C1-C2-C3-C4 38°; C3-C4-C5-F6 -119°; C1-C2-C9-F10 3°", "energy_above_the_lowest_ev": 0.107}

### C=C(/C=C\C(F)(F)F)CF

{"conformer": "1", "shape": "C1-C2-C3-C4 -180°; C3-C4-C5-F6 -60°; C1-C2-C9-F10 0°", "energy_above_the_lowest_ev": 0.000}
{"conformer": "2", "shape": "C1-C2-C3-C4 51°; C3-C4-C5-F6 158°; C1-C2-C9-F10 123°", "energy_above_the_lowest_ev": 0.021}
{"conformer": "3", "shape": "C1-C2-C3-C4 170°; C3-C4-C5-F6 92°; C1-C2-C9-F10 129°", "energy_above_the_lowest_ev": 0.088}